# Calculated bond dissociation enthalpies (gas phase, 298.15 K, some bonds left out, from a machine-learned potential, ±0.5 kcal/mol)

## NC(=O)Oc1cc(C(=O)O)n[nH]1

bond: radicals formed, bond dissociation enthalpy (kcal/mol)
C-H: NC(=O)Oc1[c]c(C(=O)O)n[nH]1 + [H] (hydrogen atom), 123.5
N-H: [NH]C(=O)Oc1cc(C(=O)O)n[nH]1 + [H] (hydrogen atom), 115.8
O-H: NC(=O)Oc1cc(C([O])=O)n[nH]1 + [H] (hydrogen atom), 111.1
C-O: NC(=O)Oc1cc([C]=O)n[nH]1 + [OH] (hydroxyl radical), 110.0
C-N: [NH2] (amino radical) + O=[C]Oc1cc(C(=O)O)n[nH]1, 108.5
C-O: NC([O])=O + O=C(O)c1c[c][nH]n1, 107.5
N-H: NC(=O)OC1=CC(C(=O)O)=N[N]1 + [H] (hydrogen atom), 104.0
C-O: N[C]=O + [O]c1cc(C(=O)O)n[nH]1, 69.5

## NC(=O)Oc1cc(F)cc(OC(F)(F)F)c1Cl

C-F: NC(=O)Oc1cc(F)cc(O[C](F)F)c1Cl + [F] (fluorine atom), 127.2
C-F: NC(=O)Oc1c[c]cc(OC(F)(F)F)c1Cl + [F] (fluorine atom), 125.8
C-H: NC(=O)Oc1[c]c(F)cc(OC(F)(F)F)c1Cl + [H] (hydrogen atom), 118.0
C-H: NC(=O)Oc1cc(F)[c]c(OC(F)(F)F)c1Cl + [H] (hydrogen atom), 117.5
N-H: [NH]C(=O)Oc1cc(F)cc(OC(F)(F)F)c1Cl + [H] (hydrogen atom), 114.2
C-O: NC(=O)Oc1cc(F)c[c]c1Cl + [O]C(F)(F)F, 108.8
C-N: [NH2] (amino radical) + O=[C]Oc1cc(F)cc(OC(F)(F)F)c1Cl, 105.7
C-O: NC([O])=O + Fc1c[c]c(Cl)c(OC(F)(F)F)c1, 100.6
C-Cl: NC(=O)Oc1[c]c(OC(F)(F)F)cc(F)c1 + [Cl] (chlorine atom), 95.1
C-O: NC(=O)Oc1cc(F)cc([O])c1Cl + F[C](F)F, 79.4
C-O: N[C]=O + [O]c1cc(F)cc(OC(F)(F)F)c1Cl, 76.2

## NC(=O)Oc1cc([N+](=O)[O-])nnc1C(=O)CO

C-H: NC(=O)Oc1[c]c([N+](=O)[O-])nnc1C(=O)CO + [H] (hydrogen atom), 116.7
N-H: [NH]C(=O)Oc1cc([N+](=O)[O-])nnc1C(=O)CO + [H] (hydrogen atom), 115.2
O-H: NC(=O)Oc1cc([N+](=O)[O-])nnc1C(=O)C[O] + [H] (hydrogen atom), 109.5
C-N: [NH2] (amino radical) + O=[C]Oc1cc([N+](=O)[O-])nnc1C(=O)CO, 108.9
C-O: NC([O])=O + O=C(CO)c1[c]cc([N+](=O)[O-])nn1, 101.1
C-C: NC(=O)Oc1[c]nnc([N+](=O)[O-])c1 + O=[C]CO, 96.4
C-O: [CH2]C(=O)c1nnc([N+](=O)[O-])cc1OC(N)=O + [OH] (hydroxyl radical), 88.0
C-O: N[C]=O + [O]c1cc([N+](=O)[O-])nnc1C(=O)CO, 87.5
C-C: NC(=O)Oc1cc([N+](=O)[O-])nnc1[C]=O + [CH2]O, 86.8
C-H: NC(=O)Oc1cc([N+](=O)[O-])nnc1C(=O)[CH]O + [H] (hydrogen atom), 78.1

## NC(=O)Oc1cnns1

C-H: NC(=O)Oc1[c]nns1 + [H] (hydrogen atom), 117.3
N-H: [NH]C(=O)Oc1cnns1 + [H] (hydrogen atom), 115.1
C-N: [NH2] (amino radical) + O=[C]Oc1cnns1, 107.7
C-O: NC([O])=O + [c]1cnns1, 102.1
C-O: N[C]=O + [O]c1cnns1, 71.2

## NC(=O)Oc1nnon1

N-H: [NH]C(=O)Oc1nnon1 + [H] (hydrogen atom), 115.9
C-N: [NH2] (amino radical) + O=[C]Oc1nnon1, 107.2
C-O: NC([O])=O + [c]1nnon1, 107.1

## NC(=O)Oc1nsnc1N(CCCc1cccc(N)c1)C(N)=O

C-H: NC(=O)Oc1nsnc1N(CCCc1[c]c(N)ccc1)C(N)=O + [H] (hydrogen atom), 114.5
N-H: [NH]C(=O)Oc1nsnc1N(CCCc1cccc(N)c1)C(N)=O + [H] (hydrogen atom), 113.1
C-H: NC(=O)Oc1nsnc1N(CCCc1[c]ccc(N)c1)C(N)=O + [H] (hydrogen atom), 113.0
C-H: NC(=O)Oc1nsnc1N(CCCc1cc[c]c(N)c1)C(N)=O + [H] (hydrogen atom), 112.8
C-H: NC(=O)Oc1nsnc1N(CCCc1c[c]cc(N)c1)C(N)=O + [H] (hydrogen atom), 111.6
N-H: [NH]C(=O)N(CCCc1cccc(N)c1)c1nsnc1OC(N)=O + [H] (hydrogen atom), 109.2
C-N: [NH2] (amino radical) + NC(=O)N(CCCc1cccc(N)c1)c1nsnc1O[C]=O, 106.6
C-N: NC(=O)Oc1[c]nsn1 + NC(=O)[N]CCCc1cccc(N)c1, 106.3
C-C: [CH2]CCN(C(N)=O)c1nsnc1OC(N)=O + Nc1c[c]ccc1, 105.9
C-N: NC(=O)Oc1nsnc1N(CCCc1c[c]ccc1)C(N)=O + [NH2] (amino radical), 104.8
C-H: NC(=O)Oc1nsnc1N(C[CH]Cc1cccc(N)c1)C(N)=O + [H] (hydrogen atom), 98.9
C-O: NC([O])=O + NC(=O)N(CCCc1cccc(N)c1)c1[c]nsn1, 97.9
C-H: NC(=O)Oc1nsnc1N([CH]CCc1cccc(N)c1)C(N)=O + [H] (hydrogen atom), 94.7
C-N: NC(=O)Oc1nsnc1N([C]=O)CCCc1cccc(N)c1 + [NH2] (amino radical), 93.6
N-H: [NH]c1cccc(CCCN(C(N)=O)c2nsnc2OC(N)=O)c1 + [H] (hydrogen atom), 91.5
C-H: NC(=O)Oc1nsnc1N(CC[CH]c1cccc(N)c1)C(N)=O + [H] (hydrogen atom), 89.3
C-N: NC(=O)[N]c1nsnc1OC(N)=O + [CH2]CCc1cccc(N)c1, 85.1
C-C: [CH2]CN(C(N)=O)c1nsnc1OC(N)=O + [CH2]c1cccc(N)c1, 82.3
C-N: NC(=O)Oc1nsnc1[N]CCCc1cccc(N)c1 + N[C]=O, 79.3
C-O: N[C]=O + NC(=O)N(CCCc1cccc(N)c1)c1nsnc1[O], 67.8

## NC(=O)SC1CC1S

N-H: [NH]C(=O)SC1CC1S + [H] (hydrogen atom), 111.5
C-H: NC(=O)SC1[CH]C1S + [H] (hydrogen atom), 109.0
C-H: NC(=O)S[C]1CC1S + [H] (hydrogen atom), 102.1
C-H: NC(=O)SC1C[C]1S + [H] (hydrogen atom), 100.2
C-N: [NH2] (amino radical) + O=[C]SC1CC1S, 94.7
S-H: NC(=O)SC1CC1[S] + [H] (hydrogen atom), 84.9
C-S: NC(=O)SC1[CH]C1 + [SH] (sulfanyl radical), 84.5
C-S: N[C]=O + [S]C1CC1S, 71.8